Calculated bond lengths and angles (isolated molecules, atoms numbered as in the SMILES, hydrogens last)

C[Si](C)(C)c1cccnc1OC(F)(F)F:

{"bond": "C1-Si2", "length_angstrom": 1.868}
{"bond": "Si2-C3", "length_angstrom": 1.864}
{"bond": "Si2-C4", "length_angstrom": 1.864}
{"bond": "Si2-C5", "length_angstrom": 1.885}
{"bond": "C5:C6", "length_angstrom": 1.392}
{"bond": "C6:C7", "length_angstrom": 1.395}
{"bond": "C7:C8", "length_angstrom": 1.382}
{"bond": "C8:N9", "length_angstrom": 1.341}
{"bond": "N9:C10", "length_angstrom": 1.310}
{"bond": "C10-O11", "length_angstrom": 1.387}
{"bond": "O11-C12", "length_angstrom": 1.358}
{"bond": "C12-F13", "length_angstrom": 1.327}
{"bond": "C12-F14", "length_angstrom": 1.324}
{"bond": "C12-F15", "length_angstrom": 1.324}
{"bond": "C10:C5", "length_angstrom": 1.402}

{"angle": "C1-Si2-C3", "value_degrees": 109.8}
{"angle": "C1-Si2-C4", "value_degrees": 109.8}
{"angle": "C1-Si2-C5", "value_degrees": 107.2}
{"angle": "C3-Si2-C4", "value_degrees": 110.8}
{"angle": "C3-Si2-C5", "value_degrees": 109.5}
{"angle": "C4-Si2-C5", "value_degrees": 109.6}
{"angle": "Si2-C5-C6", "value_degrees": 122.9}
{"angle": "Si2-C5-C10", "value_degrees": 123.0}
{"angle": "C6-C5-C10", "value_degrees": 114.0}
{"angle": "C5-C6-C7", "value_degrees": 120.8}
{"angle": "C6-C7-C8", "value_degrees": 118.3}
{"angle": "C7-C8-N9", "value_degrees": 123.0}
{"angle": "C8-N9-C10", "value_degrees": 116.5}
{"angle": "N9-C10-O11", "value_degrees": 118.4}

CC(=O)C[P@](C)c1nc(NCc2cc(B(O)O)[nH]n2)no1:

{"bond": "C1-C2", "length_angstrom": 1.504}
{"bond": "C2=O3", "length_angstrom": 1.213}
{"bond": "C2-C4", "length_angstrom": 1.511}
{"bond": "C4-P5", "length_angstrom": 1.853}
{"bond": "P5-C6", "length_angstrom": 1.830}
{"bond": "P5-C7", "length_angstrom": 1.821}
{"bond": "C7:N8", "length_angstrom": 1.298}
{"bond": "N8:C9", "length_angstrom": 1.379}
{"bond": "C9-N10", "length_angstrom": 1.360}
{"bond": "N10-C11", "length_angstrom": 1.459}
{"bond": "C11-C12", "length_angstrom": 1.495}
{"bond": "C12:C13", "length_angstrom": 1.407}
{"bond": "C13:C14", "length_angstrom": 1.387}
{"bond": "C14-B15", "length_angstrom": 1.550}
{"bond": "B15-O16", "length_angstrom": 1.362}
{"bond": "B15-O17", "length_angstrom": 1.361}
{"bond": "C14:N18", "length_angstrom": 1.359}
{"bond": "N18:N19", "length_angstrom": 1.334}
{"bond": "C9:N20", "length_angstrom": 1.312}
{"bond": "N20:O21", "length_angstrom": 1.420}
{"bond": "O21:C7", "length_angstrom": 1.334}
{"bond": "N19:C12", "length_angstrom": 1.336}

{"angle": "C1-C2-O3", "value_degrees": 122.6}
{"angle": "C1-C2-C4", "value_degrees": 116.6}
{"angle": "O3-C2-C4", "value_degrees": 120.8}
{"angle": "C2-C4-P5", "value_degrees": 108.2}
{"angle": "C4-P5-C6", "value_degrees": 100.9}
{"angle": "C4-P5-C7", "value_degrees": 96.4}
{"angle": "C6-P5-C7", "value_degrees": 99.5}
{"angle": "P5-C7-N8", "value_degrees": 127.1}
{"angle": "P5-C7-O21", "value_degrees": 118.7}
{"angle": "N8-C7-O21", "value_degrees": 114.0}
{"angle": "C7-N8-C9", "value_degrees": 102.0}
{"angle": "N8-C9-N10", "value_degrees": 120.9}
{"angle": "N8-C9-N20", "value_degrees": 115.1}
{"angle": "N10-C9-N20", "value_degrees": 123.9}